**Computed conformers (isolated molecules, atoms numbered as in the SMILES, hydrogens last, ±0.4 kJ/mol)**

C=C[C@H]1C[C@H](CC(=O)[C@H]2CNSC2)[C@@H](C(C)=O)[C@H](C)C1

| conformer | shape | energy above the lowest (kJ/mol) |
| --- | --- | --- |
| 1 | C1-C2-C3-C4 119°; C4-C5-C6-C7 -59°; C5-C6-C7-O8 -81°; C6-C7-C9-C10 89°; C5-C14-C15-C16 -127°; C2 on C3 axial; C6 on C5 equatorial; C15 on C14 equatorial; C19 on C18 equatorial | 0.00 |
| 2 | C1-C2-C3-C4 112°; C4-C5-C6-C7 70°; C5-C6-C7-O8 -113°; C6-C7-C9-C10 135°; C5-C14-C15-C16 -128°; C2 on C3 axial; C6 on C5 equatorial; C15 on C14 equatorial; C19 on C18 equatorial | 0.19 |
| 3 | C1-C2-C3-C4 -133°; C4-C5-C6-C7 -62°; C5-C6-C7-O8 -19°; C6-C7-C9-C10 158°; C5-C14-C15-C16 -126°; C2 on C3 axial; C6 on C5 equatorial; C15 on C14 equatorial; C19 on C18 equatorial | 2.22 |
| 4 | C1-C2-C3-C4 -135°; C4-C5-C6-C7 -75°; C5-C6-C7-O8 35°; C6-C7-C9-C10 176°; C5-C14-C15-C16 78°; C2 on C3 axial; C6 on C5 equatorial; C15 on C14 equatorial; C19 on C18 equatorial | 3.79 |
| 5 | C1-C2-C3-C4 121°; C4-C5-C6-C7 70°; C5-C6-C7-O8 12°; C6-C7-C9-C10 179°; C5-C14-C15-C16 -124°; C2 on C3 axial; C6 on C5 equatorial; C15 on C14 equatorial; C19 on C18 equatorial | 12.64 |

C=C[C@H]1C[C@H](CC(=O)[C@@H]2CNSC2)[C@H](C(C)=O)[C@@H](C)C1

| conformer | shape | energy above the lowest (kJ/mol) |
| --- | --- | --- |
| 1 | C1-C2-C3-C4 -1°; C4-C5-C6-C7 147°; C5-C6-C7-O8 -11°; C6-C7-C9-C10 -101°; C5-C14-C15-C16 91°; C2 on C3 equatorial; C6 on C5 axial; C15 on C14 equatorial; C19 on C18 equatorial | 0.00 |
| 2 | C1-C2-C3-C4 -2°; C4-C5-C6-C7 153°; C5-C6-C7-O8 -27°; C6-C7-C9-C10 -178°; C5-C14-C15-C16 91°; C2 on C3 equatorial; C6 on C5 axial; C15 on C14 equatorial; C19 on C18 equatorial | 2.27 |
| 3 | C1-C2-C3-C4 -123°; C4-C5-C6-C7 72°; C5-C6-C7-O8 14°; C6-C7-C9-C10 -157°; C5-C14-C15-C16 88°; C2 on C3 equatorial; C6 on C5 axial; C15 on C14 equatorial; C19 on C18 equatorial | 11.15 |
| 4 | C1-C2-C3-C4 116°; C4-C5-C6-C7 56°; C5-C6-C7-O8 69°; C6-C7-C9-C10 -105°; C5-C14-C15-C16 82°; C2 on C3 equatorial; C6 on C5 axial; C15 on C14 equatorial; C19 on C18 equatorial | 13.00 |
| 5 | C1-C2-C3-C4 -122°; C4-C5-C6-C7 63°; C5-C6-C7-O8 22°; C6-C7-C9-C10 -163°; C5-C14-C15-C16 -94°; C2 on C3 equatorial; C6 on C5 axial; C15 on C14 equatorial; C19 on C18 equatorial | 26.72 |

C=C[C@H]1C[C@@H](CC(=O)[C@H]2CNSC2)[C@@H](C(C)=O)[C@H](C)C1

| conformer | shape | energy above the lowest (kJ/mol) |
| --- | --- | --- |
| 1 | C1-C2-C3-C4 105°; C4-C5-C6-C7 -145°; C5-C6-C7-O8 10°; C6-C7-C9-C10 105°; C5-C14-C15-C16 -92°; C2 on C3 axial; C6 on C5 axial; C15 on C14 equatorial; C19 on C18 equatorial | 0.00 |
| 2 | C1-C2-C3-C4 119°; C4-C5-C6-C7 -179°; C5-C6-C7-O8 -82°; C6-C7-C9-C10 167°; C5-C14-C15-C16 -148°; C2 on C3 equatorial; C6 on C5 equatorial; C15 on C14 axial; C19 on C18 axial | 5.82 |
| 3 | C1-C2-C3-C4 -2°; C4-C5-C6-C7 -172°; C5-C6-C7-O8 13°; C6-C7-C9-C10 178°; C5-C14-C15-C16 -175°; C2 on C3 equatorial; C6 on C5 equatorial; C15 on C14 axial; C19 on C18 axial | 9.28 |
| 4 | C1-C2-C3-C4 -122°; C4-C5-C6-C7 -180°; C5-C6-C7-O8 -82°; C6-C7-C9-C10 -163°; C5-C14-C15-C16 -149°; C2 on C3 equatorial; C6 on C5 equatorial; C15 on C14 axial; C19 on C18 axial | 11.68 |
| 5 | C1-C2-C3-C4 114°; C4-C5-C6-C7 -170°; C5-C6-C7-O8 32°; C6-C7-C9-C10 172°; C5-C14-C15-C16 89° | 18.10 |